# Computed bonds broken and formed (gas phase, 298.15 K, bond dissociation enthalpies in kJ/mol, ±2 kJ/mol)

COc1nc(CO)cs1 + chlorine (ClCl) -> COc1nc(C(O)Cl)cs1 + hydrogen chloride (Cl)
Broken: C-H in COc1nc(CO)cs1 339.4, Cl-Cl in chlorine (ClCl) 242.0
Formed: C-Cl in COc1nc(C(O)Cl)cs1 288.8, H-Cl in hydrogen chloride (Cl) 431.1
ΔH = 581.4 - 719.9 = -138.5 kJ/mol